**Electron affinities of radicals (computed, gas phase, 298.15 K, ±0.02 eV)**

| radical | anion | electron affinity (eV) |
| --- | --- | --- |
| CN(C[S])C(=O)CO | CN(C[S-])C(=O)CO | 2.776 |
| CN(CS)C(=O)[CH]O | CN(CS)C(=O)[CH-]O | 1.436 |
| CC#CCN=CB([O])O | CC#CCN=CB([O-])O | 3.306 |
| CCC[N]C(=O)CF | CCC[N-]C(=O)CF | 2.945 |
| CCCNC(=O)[CH]F | CCCNC(=O)[CH-]F | 1.421 |
| CO[CH]C(=O)CC(O)S | CO[CH-]C(=O)CC(O)S | 2.126 |
| COCC(=O)[CH]C(O)S | COCC(=O)[CH-]C(O)S | 2.529 |
| COCC(=O)CC(O)[S] | COCC(=O)CC(O)[S-] | 2.757 |
| CP(C)C1CC[N]C1N | CP(C)C1CC[N-]C1N | 1.073 |
| CP(C)C1CCNC1[NH] | CP(C)C1CCNC1[NH-] | 1.292 |
| [NH]c1ccncc1Cl | [NH-]c1ccncc1Cl | 2.576 |
| [NH]c1cncs1 | [NH-]c1cncs1 | 1.732 |